## Calculated enthalpies of isomers of C10H15N3O7S2 (gas phase, 298.15 K, ±0.3 kcal/mol)

isomer: relative enthalpy (kcal/mol)
CCO[C@](O)(CO)O/N=C\[C@@H](c1nnc(C=O)s1)S(C)(=O)=O: 4.4
CCO[C@](O)(CO)O/N=C\[C@H](c1nnc(C=O)s1)S(C)(=O)=O: 2.7
CCO[C@](O)(CO)O/N=C/[C@H](c1nnc(C=O)s1)S(C)(=O)=O: 1.7
CCO[C@](O)(CO)O/N=C/[C@@H](c1nnc(C=O)s1)S(C)(=O)=O: 0.0